Bond lengths and angles, computed (gas phase, atoms numbered as in the SMILES, hydrogens last)

CC(C)N(C(=O)[C@H]1CCC[C@H]2NCC[C@H]3OCC[C@]231)c1cnno1:

bond	length (Å)
C1-C2	1.519
C2-C3	1.521
C2-N4	1.483
N4-C5	1.400
C5=O6	1.212
C5-C7	1.521
C7-C8	1.541
C8-C9	1.522
C9-C10	1.522
C10-C11	1.522
C11-N12	1.458
N12-C13	1.457
C13-C14	1.531
C14-C15	1.505
C15-O16	1.412
O16-C17	1.435
C17-C18	1.551
C18-C19	1.538
N4-C20	1.386
C20:C21	1.358
C21:N22	1.370
N22:N23	1.263
N23:O24	1.413
C19-C7	1.564
O24:C20	1.339
C19-C11	1.530
C19-C15	1.527
C1-H25	1.090
C1-H26	1.089
C1-H27	1.088
C2-H28	1.088
C3-H29	1.090
C3-H30	1.088
C3-H31	1.091
C7-H32	1.088
C8-H33	1.094
C8-H34	1.092
C9-H35	1.088
C9-H36	1.091
C10-H37	1.094
C10-H38	1.093
C11-H39	1.105
N12-H40	1.011
C13-H41	1.089
C13-H42	1.102
C14-H43	1.087
C14-H44	1.091
C15-H45	1.105
C17-H46	1.091
C17-H47	1.090
C18-H48	1.090
C18-H49	1.088
C21-H50	1.074

angle	value (degrees)
C1-C2-C3	112.0
C1-C2-N4	111.3
C3-C2-N4	110.4
C2-N4-C5	116.8
C2-N4-C20	117.2
C5-N4-C20	122.9
N4-C5-O6	119.1
N4-C5-C7	116.9
O6-C5-C7	124.0
C5-C7-C8	108.7
C5-C7-C19	119.2
C8-C7-C19	110.5
C7-C8-C9	113.5
C8-C9-C10	109.9

CC(C)N(C(=O)[C@H]1CCC[C@H]2NCC[C@@H]3OCC[C@]231)c1cnno1:

bond	length (Å)
C1-C2	1.519
C2-C3	1.520
C2-N4	1.481
N4-C5	1.403
C5=O6	1.210
C5-C7	1.522
C7-C8	1.535
C8-C9	1.523
C9-C10	1.521
C10-C11	1.525
C11-N12	1.455
N12-C13	1.456
C13-C14	1.518
C14-C15	1.515
C15-O16	1.421
O16-C17	1.418
C17-C18	1.539
C18-C19	1.551
N4-C20	1.386
C20:C21	1.356
C21:N22	1.372
N22:N23	1.260
N23:O24	1.418
C19-C7	1.555
O24:C20	1.343
C19-C11	1.545
C19-C15	1.546
C1-H25	1.091
C1-H26	1.089
C1-H27	1.089
C2-H28	1.088
C3-H29	1.091
C3-H30	1.088
C3-H31	1.089
C7-H32	1.091
C8-H33	1.092
C8-H34	1.094
C9-H35	1.091
C9-H36	1.088
C10-H37	1.093
C10-H38	1.093
C11-H39	1.103
N12-H40	1.012
C13-H41	1.099
C13-H42	1.089
C14-H43	1.091
C14-H44	1.091
C15-H45	1.097
C17-H46	1.095
C17-H47	1.087
C18-H48	1.090
C18-H49	1.088
C21-H50	1.073

angle	value (degrees)
C1-C2-C3	112.3
C1-C2-N4	110.4
C3-C2-N4	111.0
C2-N4-C5	117.4
C2-N4-C20	117.1
C5-N4-C20	122.3
N4-C5-O6	119.3
N4-C5-C7	116.3
O6-C5-C7	124.4
C5-C7-C8	109.9
C5-C7-C19	115.5
C8-C7-C19	111.7
C7-C8-C9	112.9
C8-C9-C10	109.8

CC(C)N(C(=O)[C@H]1CCC[C@@H]2NCC[C@H]3OCC[C@@]321)c1cnno1:

bond	length (Å)
C1-C2	1.520
C2-C3	1.520
C2-N4	1.479
N4-C5	1.384
C5=O6	1.218
C5-C7	1.518
C7-C8	1.555
C8-C9	1.536
C9-C10	1.548
C10-C11	1.514
C11-N12	1.459
N12-C13	1.481
C13-C14	1.563
C14-C15	1.503
C15-O16	1.419
O16-C17	1.444
C17-C18	1.558
C18-C19	1.541
N4-C20	1.385
C20:C21	1.354
C21:N22	1.373
N22:N23	1.261
N23:O24	1.418
C19-C7	1.561
O24:C20	1.345
C19-C11	1.531
C19-C15	1.528
C1-H25	1.089
C1-H26	1.089
C1-H27	1.090
C2-H28	1.087
C3-H29	1.091
C3-H30	1.089
C3-H31	1.088
C7-H32	1.088
C8-H33	1.091
C8-H34	1.090
C9-H35	1.089
C9-H36	1.090
C10-H37	1.092
C10-H38	1.092
C11-H39	1.098
N12-H40	1.012
C13-H41	1.089
C13-H42	1.095
C14-H43	1.090
C14-H44	1.086
C15-H45	1.096
C17-H46	1.089
C17-H47	1.091
C18-H48	1.089
C18-H49	1.087
C21-H50	1.072

angle	value (degrees)
C1-C2-C3	112.2
C1-C2-N4	110.7
C3-C2-N4	110.8
C2-N4-C5	119.8
C2-N4-C20	117.6
C5-N4-C20	122.3
N4-C5-O6	120.6
N4-C5-C7	117.4
O6-C5-C7	121.9
C5-C7-C8	108.9
C5-C7-C19	113.2
C8-C7-C19	108.8
C7-C8-C9	114.8
C8-C9-C10	113.0

CC(C)N(C(=O)CNN)[C@H]1CN[C@H](N)[C@@](F)(S(C)(=O)=O)C1:

bond	length (Å)
C1-C2	1.524
C2-C3	1.523
C2-N4	1.476
N4-C5	1.360
C5=O6	1.224
C5-C7	1.524
C7-N8	1.461
N8-N9	1.426
N4-C10	1.457
C10-C11	1.528
C11-N12	1.457
N12-C13	1.458
C13-N14	1.443
C13-C15	1.533
C15-F16	1.394
C15-S17	1.830
S17-C18	1.761
S17=O19	1.434
S17=O20	1.434
C15-C21	1.518
C21-C10	1.528
C1-H22	1.086
C1-H23	1.090
C1-H24	1.090
C2-H25	1.090
C3-H26	1.090
C3-H27	1.090
C3-H28	1.086
C7-H29	1.094
C7-H30	1.092
N8-H31	1.012
N9-H32	1.011
N9-H33	1.017
C10-H34	1.085
C11-H35	1.089
C11-H36	1.093
N12-H37	1.015
C13-H38	1.092
N14-H39	1.014
N14-H40	1.012
C18-H41	1.086
C18-H42	1.083
C18-H43	1.088
C21-H44	1.093
C21-H45	1.089

angle	value (degrees)
C1-C2-C3	112.6
C1-C2-N4	112.1
C3-C2-N4	112.0
C2-N4-C5	119.4
C2-N4-C10	117.8
C5-N4-C10	122.7
N4-C5-O6	122.6
N4-C5-C7	118.4
O6-C5-C7	118.9
C5-C7-N8	110.5
C7-N8-N9	113.0
N4-C10-C11	112.5
N4-C10-C21	111.6
C11-C10-C21	110.6

CC(C)N(C(=O)c1ccc(S(C)(=O)=O)cc1)c1ccccc1:

bond	length (Å)
C1-C2	1.522
C2-C3	1.518
C2-N4	1.480
N4-C5	1.374
C5=O6	1.221
C5-C7	1.501
C7:C8	1.394
C8:C9	1.388
C9:C10	1.392
C10-S11	1.766
S11-C12	1.768
S11=O13	1.433
S11=O14	1.433
C10:C15	1.390
C15:C16	1.389
N4-C17	1.430
C17:C18	1.393
C18:C19	1.390
C19:C20	1.391
C20:C21	1.390
C21:C22	1.390
C16:C7	1.394
C22:C17	1.393
C1-H23	1.089
C1-H24	1.089
C1-H25	1.091
C2-H26	1.087
C3-H27	1.089
C3-H28	1.089
C3-H29	1.089
C8-H30	1.080
C9-H31	1.081
C12-H32	1.088
C12-H33	1.086
C12-H34	1.086
C15-H35	1.081
C16-H36	1.080
C18-H37	1.081
C19-H38	1.081
C20-H39	1.080
C21-H40	1.081
C22-H41	1.082

angle	value (degrees)
C1-C2-C3	111.8
C1-C2-N4	110.8
C3-C2-N4	111.8
C2-N4-C5	116.2
C2-N4-C17	118.3
C5-N4-C17	120.2
N4-C5-O6	122.8
N4-C5-C7	117.6
O6-C5-C7	119.6
C5-C7-C8	117.3
C5-C7-C16	122.5
C8-C7-C16	120.1
C7-C8-C9	120.2
C8-C9-C10	119.0